# Computed geometry and vibrations (isolated molecules, Å, at the energy minimum)

## COC(=O)[C@H]1CCCC[C@]2(C(=O)OC)[C@H]1CCC[C@@H]2C(C)(C)C, C19H32O4

Frequencies (harmonic, cm-1): 31, 53, 57, 75, 81, 109, 119, 143, 146, 158, 170, 171, 180, 194, 207, 220, 228, 246, 251, 251, 276, 288, 310, 315, 322, 336, 358, 363, 374, 392, 394, 401, 415, 455, 458, 483, 522, 526, 603, 622, 655, 711, 736, 750, 779, 782, 802, 839, 854, 870, 893, 914, 926, 936, 944, 951, 954, 960, 966, 998, 1005, 1009, 1036, 1046, 1049, 1055, 1060, 1082, 1108, 1120, 1122, 1134, 1162, 1178, 1184, 1185, 1185, 1202, 1216, 1220, 1223, 1232, 1246, 1258, 1264, 1267, 1275, 1284, 1317, 1320, 1336, 1340, 1350, 1356, 1373, 1376, 1384, 1387, 1395, 1397, 1402, 1404, 1405, 1419, 1427, 1435, 1475, 1477, 1478, 1485, 1492, 1493, 1494, 1496, 1498, 1501, 1503, 1507, 1508, 1509, 1510, 1514, 1516, 1523, 1530, 1773, 1786, 3020, 3024, 3027, 3031, 3033, 3037, 3039, 3040, 3042, 3049, 3050, 3052, 3058, 3063, 3063, 3068, 3076, 3091, 3095, 3096, 3098, 3099, 3101, 3106, 3107, 3118, 3132, 3135, 3138, 3144, 3174, 3177
Zero-point energy: 1294 kJ/mol
Entropy at 298.15 K (vibrations below 60 cm^-1 counted as 60): 665.8 J/(mol K)
Rotational constants (GHz): 0.409, 0.195, 0.183

55
C19H32O4
H 0.559 -4.289 -1.398
H 0.565 5.942 -0.588
O 1.552 4.130 -0.355
H -0.185 -1.073 2.148
H -0.700 1.223 -0.932
O -0.564 3.655 -0.917
C -0.840 -2.875 -0.589
C 1.385 5.382 -1.029
H 1.431 0.237 -4.026
H -1.727 -2.867 -2.573
H -3.670 0.492 1.039
H 0.118 0.989 3.302
C -1.878 -3.359 -1.611
C 1.074 1.248 2.844
H -0.857 -4.749 0.469
H -0.331 -3.406 1.477
C -0.398 1.041 0.101
C 0.660 -0.899 1.479
C -1.028 -3.695 0.693
H 1.135 -1.867 1.323
H -2.900 -3.168 -1.289
H -3.031 0.652 -0.591
C 1.263 -0.463 -0.892
C -2.772 0.365 0.432
H 2.324 5.909 -0.901
C 0.903 2.434 1.887
H 2.680 0.635 -2.812
C -2.326 -1.088 0.460
C 1.906 -0.071 -3.102
O 0.863 -0.095 -2.123
C -1.070 -1.337 -0.388
C 0.116 -0.436 0.119
H 0.710 -2.688 -2.110
H 1.177 5.219 -2.083
C 1.668 -0.013 2.221
C 0.709 2.062 0.405
H -2.039 -3.605 1.088
H 2.350 -1.058 -3.206
H 2.511 0.230 1.576
H 1.349 -3.007 -0.492
H -3.133 -1.726 0.101
H 2.075 -0.625 3.028
H -2.145 -1.381 1.497
H -1.776 -4.435 -1.763
C 0.462 3.342 -0.366
H -1.940 2.308 0.864
H 0.063 3.050 2.216
H -1.471 1.042 1.992
C -1.655 1.258 0.938
H 1.716 1.574 3.664
C 0.530 -3.221 -1.175
H -1.289 -0.949 -1.388
H 1.787 3.068 1.937
O 2.414 -0.729 -0.648
H 1.669 1.686 0.043

## COC(=O)[C@H]1CCCC[C@H]2CCC[C@]21C(=O)Nc1ccccc1, C19H25NO3

Frequencies (harmonic, cm-1): 19, 28, 38, 64, 69, 93, 105, 124, 147, 165, 180, 189, 210, 223, 242, 263, 267, 282, 318, 334, 340, 365, 373, 394, 414, 452, 477, 510, 518, 574, 580, 591, 625, 676, 678, 706, 723, 752, 756, 769, 790, 832, 844, 849, 850, 876, 879, 902, 909, 921, 936, 952, 981, 984, 986, 1003, 1004, 1016, 1021, 1034, 1050, 1051, 1056, 1088, 1108, 1119, 1125, 1148, 1163, 1173, 1185, 1190, 1199, 1207, 1215, 1224, 1235, 1244, 1257, 1276, 1287, 1289, 1314, 1318, 1331, 1341, 1351, 1356, 1361, 1370, 1375, 1386, 1390, 1397, 1413, 1417, 1476, 1479, 1485, 1489, 1491, 1497, 1498, 1501, 1506, 1507, 1516, 1535, 1584, 1649, 1653, 1729, 1768, 3021, 3026, 3032, 3040, 3043, 3046, 3058, 3061, 3066, 3066, 3068, 3069, 3079, 3090, 3096, 3105, 3128, 3148, 3165, 3183, 3184, 3194, 3208, 3257, 3585
Zero-point energy: 1092 kJ/mol
Entropy at 298.15 K (vibrations below 60 cm^-1 counted as 60): 621.2 J/(mol K)
Rotational constants (GHz): 0.418, 0.183, 0.155

48
C19H25NO3
H -1.770 0.395 1.947
C -2.188 -0.527 -0.942
H 0.304 -1.728 -0.190
O 0.883 0.286 2.217
C 1.948 2.240 -0.894
O 1.855 -1.636 1.618
C -2.137 -1.948 -1.507
H 2.508 -1.224 3.547
C 0.875 -0.727 1.554
C 0.003 0.685 -0.975
H -1.132 1.825 1.185
H -2.671 -3.989 -1.166
H -0.583 -3.822 0.042
C -1.687 0.912 0.990
H 1.597 1.795 -2.961
C 3.367 2.992 -2.683
C 4.204 3.632 -1.778
H -1.882 -4.194 1.157
H 0.748 1.626 0.644
H -2.837 -1.970 -2.346
H 3.587 3.031 -3.741
H -1.954 -1.735 1.794
H 3.392 -0.394 2.254
H -3.048 1.956 -0.332
H -3.472 -2.873 -0.093
C -0.213 -1.189 0.606
O 0.073 0.414 -2.162
C -3.086 1.185 0.441
H 3.600 -2.153 2.481
C -1.074 -2.222 1.371
C -2.512 -3.091 -0.566
C 2.240 2.294 -2.258
H -1.151 -2.123 -1.943
H -0.497 -2.600 2.217
C -1.483 -3.411 0.508
H 4.545 4.068 0.299
H -2.155 0.124 -1.816
H 2.554 2.841 1.076
C -1.004 -0.027 -0.045
N 0.834 1.573 -0.359
C 3.906 3.576 -0.421
H 5.076 4.167 -2.125
H -4.325 -0.100 -0.845
H -3.691 -0.868 0.607
C -3.461 -0.150 -0.183
C 2.906 -1.323 2.541
H -3.775 1.520 1.215
C 2.786 2.887 0.019

## COC(=O)[C@H]1CCCC[C@H]2CCC[C@@]21C(=O)Nc1ccccc1, C19H25NO3

Frequencies (harmonic, cm-1): 15, 30, 36, 69, 74, 104, 121, 122, 145, 164, 170, 188, 202, 212, 228, 239, 264, 276, 298, 342, 353, 372, 392, 405, 414, 418, 456, 505, 518, 564, 602, 614, 624, 648, 705, 737, 746, 767, 770, 777, 802, 815, 828, 849, 857, 875, 879, 906, 924, 927, 933, 951, 986, 987, 1004, 1014, 1020, 1024, 1032, 1041, 1051, 1052, 1069, 1106, 1111, 1116, 1122, 1139, 1170, 1173, 1182, 1185, 1199, 1214, 1225, 1236, 1238, 1250, 1261, 1272, 1280, 1291, 1302, 1322, 1332, 1342, 1349, 1355, 1357, 1360, 1376, 1382, 1393, 1400, 1411, 1428, 1478, 1481, 1489, 1493, 1496, 1497, 1498, 1500, 1506, 1512, 1516, 1536, 1606, 1652, 1664, 1727, 1758, 2983, 3010, 3020, 3028, 3030, 3041, 3060, 3067, 3068, 3069, 3070, 3081, 3092, 3096, 3098, 3108, 3126, 3153, 3170, 3183, 3186, 3193, 3208, 3256, 3446
Zero-point energy: 1092 kJ/mol
Entropy at 298.15 K (vibrations below 60 cm^-1 counted as 60): 620.0 J/(mol K)
Rotational constants (GHz): 0.340, 0.209, 0.169

48
C19H25NO3
C -0.236 1.131 -0.069
H -2.603 -2.455 -0.165
H -1.462 2.584 -3.046
H 2.719 0.357 -1.774
O 3.042 1.851 0.995
C 1.720 0.060 -1.444
H -1.782 0.919 -2.592
H 4.586 2.557 2.081
H 0.045 1.178 -4.257
H -0.049 -0.694 -2.431
H -0.250 3.000 -1.020
H -3.048 1.937 -0.752
O -2.038 -0.388 -0.607
C -1.051 1.724 -2.510
H 1.007 2.073 -3.106
H 0.493 -5.229 2.519
N -0.327 -1.196 0.660
C -1.379 -5.180 1.461
H 1.055 -2.884 2.014
H -2.224 3.144 1.754
C 2.146 0.872 0.851
C -0.189 -4.631 1.931
H -2.447 3.583 -0.574
C -2.013 2.272 1.138
C -0.959 -0.228 -0.057
C -0.550 1.831 1.272
H 3.355 1.688 3.042
H 0.550 -0.934 1.097
O 2.085 -0.067 1.617
C 0.247 1.288 -3.191
H 0.105 2.704 1.356
H -0.371 1.194 2.138
H -1.630 -6.208 1.681
C -0.738 -2.519 0.891
C -0.910 2.125 -1.049
C 0.130 -3.312 1.648
C -1.933 -3.063 0.416
C 1.282 1.075 -0.373
C 0.795 -0.040 -2.661
H 4.486 0.773 2.029
C -2.237 -4.390 0.708
C -2.225 2.536 -0.369
H -3.165 -4.805 0.338
H 1.359 -0.544 -3.448
C 3.925 1.700 2.117
H 1.819 -0.929 -0.994
H -2.670 1.470 1.471
H 1.536 2.070 -0.736

## COC(=O)[C@H]1CCCC[C@@H]2CCC[C@]21C(=O)Nc1ccccc1, C19H25NO3

Frequencies (harmonic, cm-1): 28, 32, 55, 60, 73, 87, 113, 131, 136, 166, 180, 191, 207, 219, 232, 241, 250, 284, 319, 325, 353, 362, 381, 414, 420, 442, 470, 505, 517, 553, 590, 608, 625, 633, 703, 707, 743, 768, 774, 780, 783, 823, 838, 852, 854, 865, 874, 886, 909, 923, 937, 964, 977, 986, 999, 1003, 1015, 1024, 1037, 1047, 1050, 1053, 1072, 1097, 1108, 1113, 1124, 1159, 1169, 1172, 1174, 1184, 1199, 1215, 1220, 1234, 1236, 1262, 1267, 1278, 1287, 1298, 1317, 1321, 1327, 1338, 1342, 1351, 1357, 1359, 1371, 1380, 1391, 1399, 1403, 1412, 1477, 1480, 1490, 1492, 1493, 1496, 1500, 1503, 1505, 1507, 1518, 1536, 1603, 1652, 1662, 1732, 1750, 3003, 3010, 3015, 3034, 3036, 3043, 3050, 3059, 3065, 3066, 3068, 3068, 3091, 3100, 3101, 3110, 3130, 3152, 3170, 3184, 3184, 3193, 3208, 3257, 3474
Zero-point energy: 1092 kJ/mol
Entropy at 298.15 K (vibrations below 60 cm^-1 counted as 60): 622.6 J/(mol K)
Rotational constants (GHz): 0.363, 0.192, 0.157

48
C19H25NO3
C 0.171 1.005 0.390
C -0.923 -0.219 2.821
H -1.920 0.386 -2.719
H 3.869 0.044 -0.518
N 1.470 0.752 0.063
H 1.708 -0.207 -0.166
O -0.247 2.111 0.687
H -2.031 1.588 2.308
C -2.936 1.064 -0.173
H -4.312 -0.367 -0.987
H -1.504 -2.163 -2.468
H -3.185 -0.748 -3.132
H 5.865 1.480 -0.685
C 0.683 -4.480 -0.326
H 0.041 -5.349 -0.256
C -0.723 -0.255 0.400
H -0.179 0.504 3.156
H 1.404 -4.594 -1.130
C -1.820 -1.492 -1.667
C 0.412 -2.198 -0.722
H -2.269 1.857 -0.509
H -0.014 -0.389 -1.640
C -2.187 0.100 0.743
C -2.616 -0.343 -2.293
O -0.195 -3.378 -0.601
H 0.717 -1.241 1.769
C -3.589 0.366 -1.359
C 4.910 1.919 -0.431
H -3.718 1.551 0.415
C 3.790 1.108 -0.337
H -0.858 -2.026 1.620
H -3.075 0.229 2.717
H 1.477 3.449 0.480
C -2.145 0.511 2.224
H -2.454 -2.089 -1.011
H 3.475 4.887 0.310
O 1.616 -2.071 -0.629
C -0.544 -1.045 -0.947
H -1.178 -0.840 3.677
C 2.433 3.026 0.226
C -0.353 -1.058 1.671
H -4.158 1.096 -1.938
H -2.716 -0.859 0.708
C 3.569 3.826 0.127
H 5.678 3.921 -0.269
C 2.545 1.655 -0.007
H 1.212 -4.311 0.608
C 4.806 3.287 -0.198